## Reaction energies (calculated, isolated molecules, 298.15 K, ±0.8 kcal/mol)

reaction	type	ΔH (kcal/mol)	Gibbs energy of reaction (kcal/mol)
CC(=O)NCC(=O)N(C)CB(O)O + O -> CC(=O)NCC(=O)O + CNCB(O)O	hydrolysis of the C(=O)-N bond	9.3	7.2
CC(=O)NCC(=O)N(C)CB(O)O + C -> CC(=O)N(C)CB(O)O + CNC(C)=O	exchange of groups with methane	5.6	2.2
CC(=O)NCC(=O)N(C)CB(O)O + ClCl -> CN(CB(O)O)C(=O)CNC(=O)CCl + Cl	chlorination of a saturated carbon	-26.3	-25.1
CC(=O)NCC(=O)N(C)CB(O)O + O -> CC(=O)O + CN(CB(O)O)C(=O)CN	hydrolysis of the C(=O)-N bond	8.5	7.2
CC(=O)NCC(=O)N(C)CB(O)O + C -> CCNC(C)=O + CN(C=O)CB(O)O	exchange of groups with methane	7.6	5.0